Tautomeric equilibria, calculated (gas phase, 298.15 K, ±0.02 eV):

tautomer A: tautomer B, ΔH (A to B) (eV), ΔG (A to B) (eV)
CC(O)=CCCC=C(N)O: CC(=O)CCCCC(N)=O, -1.559, -1.541
C=C(O)CCCCC(=N)O: CC(=O)CCCCC(N)=O, -1.127, -1.095
C=C(O)CCCCC(N)=O: CC(=O)CCCCC(N)=O, -0.552, -0.567
CC(O)=CCCCC(=N)O: CC(=O)CCCCC(N)=O, -0.935, -0.968
CC(O)=CCCCC1CC1: CC(=O)CCCCC1CC1, -0.434, -0.497
C=C(O)CCCCC1CC1: CC(=O)CCCCC1CC1, -0.507, -0.555
C=C(O)CCCCCc1ccccc1: CC(=O)CCCCCc1ccccc1, -0.522, -0.534
CC(O)=CCCCCc1ccccc1: CC(=O)CCCCCc1ccccc1, -0.477, -0.461
C=C(O)CCCCN=[N+]=[N-]: CC(=O)CCCCN=[N+]=[N-], -0.514, -0.556
CC(O)=CCCCN=[N+]=[N-]: CC(=O)CCCCN=[N+]=[N-], -0.461, -0.483
C=C(O)CCCCOC(C)=O: CC(=O)CCCCOC(C)=O, -0.523, -0.507
CC(=O)OCCCC=C(C)O: CC(=O)CCCCOC(C)=O, -0.441, -0.451
C=C(O)OCCCC=C(C)O: CC(=O)CCCCOC(C)=O, -1.498, -1.547
C=C(O)CCCCOC(=C)O: CC(=O)CCCCOC(C)=O, -1.630, -1.642
CC(O)=CCCCOS(=O)(=O)O: CC(=O)CCCCOS(=O)(=O)O, -0.472, -0.483
C=C(O)CCCCOS(=O)(=O)O: CC(=O)CCCCOS(=O)(=O)O, -0.776, -0.779